Relaxed molecules: calculated positions (Å); atoms in the order of the SMILES, hydrogens last

C=CC/C(O)=C\C(C)=O

Bonds of each atom but hydrogen, with their lengths:
C1: C2 1.334, H10 1.083, H11 1.081
C2: C1 1.334, C3 1.500, H12 1.084
C3: C2 1.500, C4 1.504, H13 1.085, H14 1.094
C4: C3 1.504, O5 1.352, C6 1.346
O5: C4 1.352, H15 0.964
C6: C4 1.346, C7 1.468, H16 1.082
C7: C6 1.468, C8 1.510, O9 1.222
C8: C7 1.510, H17 1.085, H18 1.090, H19 1.091
O9: C7 1.222

Double bonds: C1=C2, C4=C6, C7=O9

C4=C6 E: O5 and C7 on opposite sides

{"atoms": ["C", "C", "C", "C", "O", "C", "C", "C", "O", "H", "H", "H", "H", "H", "H", "H", "H", "H", "H"],
 "positions": [[-0.172, -3.462, 0.552], [0.45, -2.285, 0.462], [0.002, -1.165, -0.429], [-0.607, -0.049, 0.374], [-1.491, -0.435, 1.322], [-0.391, 1.271, 0.221], [0.509, 1.894, -0.757], [0.593, 3.399, -0.663], [1.155, 1.287, -1.598], [-1.034, -3.688, -0.063], [0.177, -4.233, 1.224], [1.315, -2.09, 1.086], [0.818, -0.76, -1.019], [-0.764, -1.53, -1.119], [-1.438, -1.393, 1.415], [-0.929, 1.934, 0.886], [1.293, 3.774, -1.402], [0.91, 3.696, 0.337], [-0.394, 3.833, -0.832]]}

CC#CC(O)(O)CCCl

Bonds of each atom but hydrogen, with their lengths:
C1: C2 1.459, H10 1.088, H11 1.087, H12 1.088
C2: C1 1.459, C3 1.204
C3: C2 1.204, C4 1.474
C4: C3 1.474, O5 1.413, O6 1.401, C7 1.531
O5: C4 1.413, H13 0.961
O6: C4 1.401, H14 0.965
C7: C4 1.531, C8 1.513, H15 1.089, H16 1.090
C8: C7 1.513, Cl9 1.798, H17 1.083, H18 1.086
Cl9: C8 1.798

Triple bond: C2#C3

{"atoms": ["C", "C", "C", "C", "O", "O", "C", "C", "Cl", "H", "H", "H", "H", "H", "H", "H", "H", "H"],
 "positions": [[-0.546, -2.479, -2.634], [-0.187, -1.433, -1.682], [0.122, -0.572, -0.899], [0.465, 0.495, 0.058], [0.162, 1.766, -0.479], [1.839, 0.371, 0.304], [-0.391, 0.363, 1.321], [-0.355, 1.56, 2.246], [1.235, 1.777, 3.057], [0.301, -3.138, -2.813], [-1.372, -3.076, -2.255], [-0.849, -2.045, -3.585], [0.664, 1.848, -1.294], [2.053, 0.94, 1.053], [-0.093, -0.545, 1.843], [-1.426, 0.244, 1.0], [-0.55, 2.481, 1.71], [-1.075, 1.439, 3.05]]}

O=C(O)C/C=C\CCc1ccccc1

Bonds of each atom but hydrogen, with their lengths:
O1: C2 1.203
C2: O1 1.203, O3 1.350, C4 1.505
O3: C2 1.350, H15 0.965
C4: C2 1.505, C5 1.495, H16 1.090, H17 1.094
C5: C4 1.495, C6 1.335, H18 1.083
C6: C5 1.335, C7 1.498, H19 1.085
C7: C6 1.498, C8 1.541, H20 1.092, H21 1.091
C8: C7 1.541, C9 1.504, H22 1.093, H23 1.090
C9: C8 1.504, C10 1.394, C14 1.396
C10: C9 1.394, C11 1.392, H24 1.081
C11: C10 1.392, C12 1.391, H25 1.081
C12: C11 1.391, C13 1.391, H26 1.080
C13: C12 1.391, C14 1.390, H27 1.083
C14: C9 1.396, C13 1.390, H28 1.083

Double bonds: O1=C2, C5=C6
Aromatic bonds: C9:C10, C9:C14, C10:C11, C11:C12, C12:C13, C13:C14

C5=C6 Z: C4 and C7 on the same side

{"atoms": ["O", "C", "O", "C", "C", "C", "C", "C", "C", "C", "C", "C", "C", "C", "H", "H", "H", "H", "H", "H", "H", "H", "H", "H", "H", "H", "H", "H"],
 "positions": [[-2.17, 2.209, -0.451], [-0.972, 2.313, -0.448], [-0.288, 2.856, -1.478], [-0.04, 1.904, 0.661], [-0.756, 1.215, 1.778], [-0.327, 0.13, 2.427], [0.936, -0.634, 2.17], [0.7, -1.876, 1.288], [0.389, -1.493, -0.133], [-0.924, -1.293, -0.558], [-1.192, -0.851, -1.85], [-0.149, -0.608, -2.737], [1.164, -0.812, -2.325], [1.428, -1.25, -1.033], [-0.948, 3.093, -2.141], [0.741, 1.287, 0.217], [0.447, 2.821, 1.006], [-1.709, 1.646, 2.059], [-0.968, -0.271, 3.205], [1.355, -0.959, 3.125], [1.689, -0.004, 1.694], [-0.119, -2.466, 1.706], [1.594, -2.5, 1.309], [-1.739, -1.468, 0.13], [-2.215, -0.688, -2.158], [-0.356, -0.264, -3.74], [1.982, -0.629, -3.01], [2.452, -1.405, -0.716]]}

C/C(C=O)=C/CC#N

Bonds of each atom but hydrogen, with their lengths:
C1: C2 1.497, H9 1.089, H10 1.088, H11 1.089
C2: C1 1.497, C3 1.479, C5 1.341
C3: C2 1.479, O4 1.211, H12 1.100
O4: C3 1.211
C5: C2 1.341, C6 1.506, H13 1.085
C6: C5 1.506, C7 1.466, H14 1.086, H15 1.091
C7: C6 1.466, N8 1.156
N8: C7 1.156

Double bonds: C2=C5, C3=O4
Triple bond: C7#N8

C2=C5 Z: C3 and C6 on the same side

{"atoms": ["C", "C", "C", "O", "C", "C", "C", "N", "H", "H", "H", "H", "H", "H", "H"],
 "positions": [[1.655, -1.383, -0.14], [0.581, -0.36, -0.339], [0.779, 0.562, -1.478], [1.73, 0.476, -2.223], [-0.49, -0.287, 0.465], [-1.648, 0.671, 0.368], [-1.825, 1.402, 1.626], [-1.953, 1.966, 2.627], [1.766, -1.996, -1.033], [1.429, -2.023, 0.71], [2.615, -0.896, 0.024], [0.027, 1.349, -1.637], [-0.562, -0.993, 1.286], [-1.536, 1.394, -0.434], [-2.568, 0.117, 0.177]]}

CC(C)(C)/C=C(\c1cccs1)C1CC1

Bonds of each atom but hydrogen, with their lengths:
C1: C2 1.529, H15 1.087, H16 1.090, H17 1.092
C2: C1 1.529, C3 1.533, C4 1.534, C5 1.514
C3: C2 1.533, H18 1.091, H19 1.091, H20 1.090
C4: C2 1.534, H21 1.090, H22 1.092, H23 1.090
C5: C2 1.514, C6 1.343, H24 1.087
C6: C5 1.343, C7 1.479, C12 1.490
C7: C6 1.479, C8 1.368, S11 1.724
C8: C7 1.368, C9 1.422, H25 1.080
C9: C8 1.422, C10 1.366, H26 1.079
C10: C9 1.366, S11 1.712, H27 1.076
S11: C7 1.724, C10 1.712
C12: C6 1.490, C13 1.508, C14 1.509, H28 1.082
C13: C12 1.508, C14 1.499, H29 1.079, H30 1.079
C14: C12 1.509, C13 1.499, H31 1.080, H32 1.080

Double bond: C5=C6
Aromatic bonds: C7:C8, C7:S11, C8:C9, C9:C10, C10:S11

C5=C6 Z: C2 and C7 on the same side

{"atoms": ["C", "C", "C", "C", "C", "C", "C", "C", "C", "C", "S", "C", "C", "C", "H", "H", "H", "H", "H", "H", "H", "H", "H", "H", "H", "H", "H", "H", "H", "H", "H", "H"],
 "positions": [[-0.04, 0.32, 2.266], [-1.187, 0.856, 1.409], [-1.519, 2.271, 1.896], [-2.424, -0.031, 1.6], [-0.891, 0.955, -0.072], [-0.059, 0.265, -0.869], [0.797, -0.847, -0.403], [2.132, -0.844, -0.103], [2.616, -2.115, 0.312], [1.64, -3.071, 0.307], [0.138, -2.427, -0.203], [-0.002, 0.594, -2.321], [1.288, 0.526, -3.1], [0.206, -0.477, -3.363], [0.173, -0.728, 2.071], [0.873, 0.891, 2.098], [-0.314, 0.415, 3.319], [-2.36, 2.69, 1.342], [-1.784, 2.254, 2.954], [-0.663, 2.934, 1.769], [-2.215, -1.054, 1.288], [-2.72, -0.044, 2.651], [-3.264, 0.341, 1.013], [-1.49, 1.711, -0.574], [2.736, 0.05, -0.151], [3.637, -2.311, 0.601], [1.727, -4.112, 0.567], [-0.67, 1.396, -2.606], [2.166, 0.175, -2.581], [1.462, 1.299, -3.833], [0.37, -1.484, -3.009], [-0.362, -0.396, -4.278]]}

C=C/C=C\[C@H](O)OC=C

Bonds of each atom but hydrogen, with their lengths:
C1: C2 1.338, H10 1.082, H11 1.080
C2: C1 1.338, C3 1.455, H12 1.082
C3: C2 1.455, C4 1.340, H13 1.085
C4: C3 1.340, C5 1.501, H14 1.082
C5: C4 1.501, O6 1.403, O7 1.412, H15 1.093
O6: C5 1.403, H16 0.961
O7: C5 1.412, C8 1.363
C8: O7 1.363, C9 1.332, H17 1.079
C9: C8 1.332, H18 1.077, H19 1.079

Double bonds: C1=C2, C3=C4, C8=C9

C5 [C@H]: H15, O6, O7 anticlockwise seen from C4
C3=C4 Z: C2 and C5 on the same side

{"atoms": ["C", "C", "C", "C", "C", "O", "O", "C", "C", "H", "H", "H", "H", "H", "H", "H", "H", "H", "H"],
 "positions": [[1.464, -0.514, -3.319], [0.962, -0.296, -2.098], [1.586, -0.818, -0.892], [1.113, -0.673, 0.353], [-0.148, 0.067, 0.692], [-0.095, 1.429, 0.36], [-0.35, -0.139, 2.074], [-1.583, 0.168, 2.568], [-2.58, 0.796, 1.947], [2.37, -1.09, -3.455], [0.984, -0.123, -4.204], [0.062, 0.294, -1.985], [2.505, -1.377, -1.033], [1.634, -1.113, 1.193], [-1.015, -0.323, 0.153], [0.768, 1.761, 0.622], [-1.67, -0.183, 3.585], [-2.498, 1.204, 0.954], [-3.505, 0.929, 2.486]]}